# Calculated enthalpies of isomers (gas phase, 298.15 K)

## C10H15N (±0.9 kJ/mol)

isomer	ΔH relative to the lowest isomer listed (kJ/mol)
C#C[C@H]1CCC[C@@H](C2CC2)N1	0
C#C[C@H]1CCC[C@H](C2CC2)N1	11

## C10H16O (±0.9 kJ/mol)

isomer	ΔH relative to the lowest isomer listed (kJ/mol)
CC(=O)[C@H]1CC[C@H]2CCC[C@H]21	0
CC(=O)[C@H]1CC[C@@H]2CCC[C@@H]21	1
CC(=O)[C@H]1CC[C@@H]2CCC[C@H]21	34
CC(=O)[C@H]1CC[C@H]2CCC[C@@H]21	34

## C10H12N2O2 (±3 kJ/mol)

isomer	ΔH relative to the lowest isomer listed (kJ/mol)
C/N=C(\CC(=O)OC)c1ccncc1	0
Cc1ccc([C@H](CC(N)=O)N=O)cc1	89
NC(=O)C[C@H](Cc1ccccc1)N=O	93
CC(=O)NC[C@H](N=O)c1ccccc1	113
CC(=O)C[C@H](Cc1ccncc1)N=O	168
CC(=O)CC[C@H](N=O)c1ccncc1	174
C/N=C(/C[N+](=O)[O-])c1ccc(C)cc1	245
C/N=C(/Cc1ccc(C)cc1)[N+](=O)[O-]	246